# Computed tautomers (gas phase, 298.15 K, ±1.4 to 3 kJ/mol)

{"tautomer_a": "[O-][N+](O)=C1CC=C(O)C(c2ccccc2)C1", "tautomer_b": "O=C1CCC([N+](=O)[O-])CC1c1ccccc1", "delta_h_a_to_b_kj_per_mol": -77.7, "delta_g_a_to_b_kj_per_mol": -76.8}
{"tautomer_a": "[O-][N+](O)=C1CCC(O)=C(c2ccccc2)C1", "tautomer_b": "O=C1CCC([N+](=O)[O-])CC1c1ccccc1", "delta_h_a_to_b_kj_per_mol": -63.8, "delta_g_a_to_b_kj_per_mol": -61.8}
{"tautomer_a": "O=[N+]([O-])C1CC=C(O)C(c2ccccc2)C1", "tautomer_b": "O=C1CCC([N+](=O)[O-])CC1c1ccccc1", "delta_h_a_to_b_kj_per_mol": -30.9, "delta_g_a_to_b_kj_per_mol": -29.3}
{"tautomer_a": "O=C1CCC(=[N+]([O-])O)CC1c1ccccc1", "tautomer_b": "O=C1CCC([N+](=O)[O-])CC1c1ccccc1", "delta_h_a_to_b_kj_per_mol": -48.9, "delta_g_a_to_b_kj_per_mol": -46.5}
{"tautomer_a": "OC1=C(Br)CC(c2ccccc2)CC1", "tautomer_b": "O=C1CCC(c2ccccc2)CC1Br", "delta_h_a_to_b_kj_per_mol": -25.0, "delta_g_a_to_b_kj_per_mol": -24.8}
{"tautomer_a": "OC1=CCC(c2ccccc2)CC1Br", "tautomer_b": "O=C1CCC(c2ccccc2)CC1Br", "delta_h_a_to_b_kj_per_mol": -33.6, "delta_g_a_to_b_kj_per_mol": -33.2}
{"tautomer_a": "OC1=C(C(F)(F)F)CC(c2ccccc2)CC1", "tautomer_b": "O=C1CCC(c2ccccc2)CC1C(F)(F)F", "delta_h_a_to_b_kj_per_mol": -26.7, "delta_g_a_to_b_kj_per_mol": -26.6}
{"tautomer_a": "OC1=CCC(c2ccccc2)CC1C(F)(F)F", "tautomer_b": "O=C1CCC(c2ccccc2)CC1C(F)(F)F", "delta_h_a_to_b_kj_per_mol": -37.2, "delta_g_a_to_b_kj_per_mol": -37.2}
{"tautomer_a": "OC1=CCC(c2ccccc2)CC1Cl", "tautomer_b": "O=C1CCC(c2ccccc2)CC1Cl", "delta_h_a_to_b_kj_per_mol": -33.9, "delta_g_a_to_b_kj_per_mol": -34.0}
{"tautomer_a": "OC1=C(Cl)CC(c2ccccc2)CC1", "tautomer_b": "O=C1CCC(c2ccccc2)CC1Cl", "delta_h_a_to_b_kj_per_mol": -21.4, "delta_g_a_to_b_kj_per_mol": -21.4}
{"tautomer_a": "OC1=CCC(c2ccccc2)CC1O", "tautomer_b": "O=C1CCC(c2ccccc2)CC1O", "delta_h_a_to_b_kj_per_mol": -48.2, "delta_g_a_to_b_kj_per_mol": -48.1}
{"tautomer_a": "O=C1CC(c2ccccc2)CCC1O", "tautomer_b": "O=C1CCC(c2ccccc2)CC1O", "delta_h_a_to_b_kj_per_mol": 0.9, "delta_g_a_to_b_kj_per_mol": 0.9}
{"tautomer_a": "OC1=C(O)CC(c2ccccc2)CC1", "tautomer_b": "O=C1CCC(c2ccccc2)CC1O", "delta_h_a_to_b_kj_per_mol": -38.0, "delta_g_a_to_b_kj_per_mol": -36.3}
{"tautomer_a": "OC1=CC(c2ccccc2)CCC1O", "tautomer_b": "O=C1CCC(c2ccccc2)CC1O", "delta_h_a_to_b_kj_per_mol": -46.5, "delta_g_a_to_b_kj_per_mol": -46.6}
{"tautomer_a": "O=[N+]([O-])C1=C(O)CCC(c2ccccc2)C1", "tautomer_b": "O=C1CCC(c2ccccc2)CC1[N+](=O)[O-]", "delta_h_a_to_b_kj_per_mol": 8.8, "delta_g_a_to_b_kj_per_mol": 6.1}
{"tautomer_a": "O=C1CCC(c2ccccc2)CC1=[N+]([O-])O", "tautomer_b": "O=C1CCC(c2ccccc2)CC1[N+](=O)[O-]", "delta_h_a_to_b_kj_per_mol": -5.4, "delta_g_a_to_b_kj_per_mol": -8.4}
{"tautomer_a": "[O-][N+](O)=C1CC(c2ccccc2)CC=C1O", "tautomer_b": "O=C1CCC(c2ccccc2)CC1[N+](=O)[O-]", "delta_h_a_to_b_kj_per_mol": -47.6, "delta_g_a_to_b_kj_per_mol": -47.8}
{"tautomer_a": "O=[N+]([O-])C1CC(c2ccccc2)CC=C1O", "tautomer_b": "O=C1CCC(c2ccccc2)CC1[N+](=O)[O-]", "delta_h_a_to_b_kj_per_mol": -25.2, "delta_g_a_to_b_kj_per_mol": -26.2}
{"tautomer_a": "OC1=CCCCC1", "tautomer_b": "O=C1CCCCC1 (cyclohexanone)", "delta_h_a_to_b_kj_per_mol": -40.2, "delta_g_a_to_b_kj_per_mol": -40.6}
{"tautomer_a": "OC1=C(C2CC2)CCCC1", "tautomer_b": "O=C1CCCCC1C1CC1", "delta_h_a_to_b_kj_per_mol": -31.3, "delta_g_a_to_b_kj_per_mol": -32.2}
{"tautomer_a": "OC1=CCCCC1C1CC1", "tautomer_b": "O=C1CCCCC1C1CC1", "delta_h_a_to_b_kj_per_mol": -40.9, "delta_g_a_to_b_kj_per_mol": -42.3}
{"tautomer_a": "OC1=C(Cc2ccccc2)CCCC1", "tautomer_b": "O=C1CCCCC1Cc1ccccc1", "delta_h_a_to_b_kj_per_mol": -39.5, "delta_g_a_to_b_kj_per_mol": -39.8}
{"tautomer_a": "OC1=CCCCC1Cc1ccccc1", "tautomer_b": "O=C1CCCCC1Cc1ccccc1", "delta_h_a_to_b_kj_per_mol": -43.5, "delta_g_a_to_b_kj_per_mol": -44.5}
{"tautomer_a": "OC1=CCCCC1F", "tautomer_b": "O=C1CCCCC1F", "delta_h_a_to_b_kj_per_mol": -31.7, "delta_g_a_to_b_kj_per_mol": -31.9}
{"tautomer_a": "OC1=C(F)CCCC1", "tautomer_b": "O=C1CCCCC1F", "delta_h_a_to_b_kj_per_mol": -29.5, "delta_g_a_to_b_kj_per_mol": -29.4}
{"tautomer_a": "O=C1CCC(C(=O)O)CC1=CO", "tautomer_b": "O=CC1CC(C(=O)O)CCC1=O", "delta_h_a_to_b_kj_per_mol": 14.2, "delta_g_a_to_b_kj_per_mol": 11.6}
{"tautomer_a": "OC=C1CC(=C(O)O)CC=C1O", "tautomer_b": "O=CC1CC(C(=O)O)CCC1=O", "delta_h_a_to_b_kj_per_mol": -152.1, "delta_g_a_to_b_kj_per_mol": -150.9}
{"tautomer_a": "O=CC1=C(O)CCC(=C(O)O)C1", "tautomer_b": "O=CC1CC(C(=O)O)CCC1=O", "delta_h_a_to_b_kj_per_mol": -88.6, "delta_g_a_to_b_kj_per_mol": -88.9}
{"tautomer_a": "O=C(O)C1CC=C(O)C(=CO)C1", "tautomer_b": "O=CC1CC(C(=O)O)CCC1=O", "delta_h_a_to_b_kj_per_mol": -42.3, "delta_g_a_to_b_kj_per_mol": -43.7}
{"tautomer_a": "OC=C1CC(C2CC2)CC=C1O", "tautomer_b": "O=CC1CC(C2CC2)CCC1=O", "delta_h_a_to_b_kj_per_mol": -43.1, "delta_g_a_to_b_kj_per_mol": -45.5}
{"tautomer_a": "O=CC1=C(O)CCC(C2CC2)C1", "tautomer_b": "O=CC1CC(C2CC2)CCC1=O", "delta_h_a_to_b_kj_per_mol": 15.6, "delta_g_a_to_b_kj_per_mol": 11.0}
{"tautomer_a": "O=C1CCC(C2CC2)CC1=CO", "tautomer_b": "O=CC1CC(C2CC2)CCC1=O", "delta_h_a_to_b_kj_per_mol": 14.9, "delta_g_a_to_b_kj_per_mol": 11.4}
{"tautomer_a": "O=CC1CC(C2CC2)CC=C1O", "tautomer_b": "O=CC1CC(C2CC2)CCC1=O", "delta_h_a_to_b_kj_per_mol": -34.3, "delta_g_a_to_b_kj_per_mol": -34.8}